Isomers of C12H16N2O3 (calculated, gas phase, 298.15 K, machine-learned potential, ±0.7 kcal/mol)

isomer	enthalpy above the lowest of these (kcal/mol)
CC(=O)NCOC(=O)[C@H](N)Cc1ccccc1	0.0
CC(=O)N[C@H](N)C(=O)OCCc1ccccc1	2.1
COC(=O)CNC(=O)[C@H](N)Cc1ccccc1	3.4
CC(C)(C)[C@H](NC(=O)c1ccccc1)[N+](=O)[O-]	61.9